## Computed vibrations (gas phase, harmonic)

### COC(F)(F)[C@@]1(O)C[C@H]1OCc1ccccc1C, C13H16F2O3

Harmonic vibrations (cm^-1): 26, 51, 67, 84, 89, 106, 135, 146, 168, 188, 199, 219, 267, 273, 311, 329, 354, 378, 402, 416, 442, 455, 489, 501, 510, 518, 568, 590, 626, 642, 733, 751, 779, 782, 808, 858, 886, 915, 959, 962, 992, 999, 1011, 1012, 1031, 1059, 1065, 1070, 1077, 1102, 1131, 1140, 1155, 1175, 1183, 1187, 1211, 1223, 1251, 1253, 1272, 1297, 1320, 1345, 1353, 1396, 1416, 1424, 1441, 1480, 1483, 1494, 1501, 1504, 1509, 1513, 1516, 1532, 1629, 1656, 3013, 3037, 3061, 3106, 3113, 3114, 3133, 3144, 3154, 3162, 3167, 3178, 3186, 3202, 3255, 3796
Zero-point energy: 7.452 eV
Entropy at 298.15 K (vibrations below 60 cm^-1 counted as 60): 555.5 J/(mol K)
Rotational constants (GHz): 0.598, 0.405, 0.352

### COC(F)(F)[C@@]12CSC[C@@H](O)[C@@H]1[C@@H](O)CN2, C9H15F2NO3S

Harmonic vibrations (cm^-1): 49, 59, 67, 105, 126, 175, 181, 191, 217, 232, 274, 302, 308, 321, 332, 341, 362, 369, 427, 459, 470, 493, 522, 530, 562, 576, 621, 703, 756, 782, 797, 834, 868, 912, 958, 968, 1004, 1046, 1059, 1062, 1080, 1094, 1103, 1116, 1135, 1156, 1167, 1178, 1187, 1196, 1223, 1238, 1243, 1256, 1264, 1279, 1280, 1302, 1335, 1344, 1375, 1388, 1397, 1435, 1446, 1476, 1484, 1488, 1491, 1506, 1520, 1533, 2999, 3012, 3036, 3054, 3065, 3069, 3076, 3111, 3114, 3130, 3150, 3178, 3560, 3808, 3839
Zero-point energy: 6.840 eV
Entropy at 298.15 K (vibrations below 60 cm^-1 counted as 60): 519.7 J/(mol K)
Rotational constants (GHz): 0.585, 0.494, 0.367

### COC(F)(F)[C@@]12CSC[C@@H](O)[C@H]1[C@@H](O)CN2, C9H15F2NO3S

Harmonic vibrations (cm^-1): 34, 70, 111, 139, 146, 164, 189, 197, 209, 230, 286, 304, 328, 337, 348, 378, 398, 419, 442, 463, 523, 555, 570, 594, 645, 653, 672, 762, 774, 777, 793, 825, 853, 868, 904, 937, 978, 994, 1021, 1045, 1063, 1068, 1093, 1120, 1128, 1149, 1174, 1182, 1188, 1220, 1234, 1249, 1257, 1259, 1267, 1282, 1303, 1328, 1338, 1363, 1382, 1390, 1405, 1434, 1454, 1457, 1477, 1481, 1489, 1506, 1517, 1520, 3002, 3024, 3031, 3044, 3062, 3065, 3072, 3110, 3117, 3142, 3161, 3180, 3554, 3697, 3748
Zero-point energy: 6.864 eV
Entropy at 298.15 K (vibrations below 60 cm^-1 counted as 60): 502.6 J/(mol K)
Rotational constants (GHz): 0.603, 0.531, 0.452

### COC(F)(F)[C@@]12CSC[C@@H](O)[C@H]1[C@H](O)CN2, C9H15F2NO3S

Harmonic vibrations (cm^-1): 51, 64, 110, 124, 135, 149, 177, 194, 197, 232, 245, 256, 302, 321, 332, 340, 349, 411, 458, 463, 511, 534, 551, 585, 597, 610, 647, 680, 765, 766, 788, 804, 848, 878, 931, 936, 988, 1030, 1038, 1047, 1065, 1077, 1110, 1116, 1132, 1148, 1163, 1186, 1205, 1212, 1226, 1234, 1245, 1254, 1271, 1290, 1300, 1315, 1339, 1347, 1366, 1382, 1424, 1443, 1455, 1466, 1470, 1476, 1486, 1506, 1520, 1526, 3002, 3031, 3046, 3056, 3062, 3072, 3085, 3106, 3116, 3123, 3161, 3183, 3571, 3743, 3854
Zero-point energy: 6.845 eV
Entropy at 298.15 K (vibrations below 60 cm^-1 counted as 60): 514.2 J/(mol K)
Rotational constants (GHz): 0.576, 0.528, 0.401